## Computed bond lengths and angles of COC(=O)c1cncc2cc(B(O)O)c(S[C@@H]3C[C@@H]3C(F)F)cc12 (isolated molecules, atoms numbered as in the SMILES, hydrogens last)

{"bond": "C1-O2", "length_angstrom": 1.433}
{"bond": "O2-C3", "length_angstrom": 1.341}
{"bond": "C3=O4", "length_angstrom": 1.207}
{"bond": "C3-C5", "length_angstrom": 1.488}
{"bond": "C5:C6", "length_angstrom": 1.378}
{"bond": "C6:N7", "length_angstrom": 1.357}
{"bond": "N7:C8", "length_angstrom": 1.312}
{"bond": "C8:C9", "length_angstrom": 1.416}
{"bond": "C9:C10", "length_angstrom": 1.414}
{"bond": "C10:C11", "length_angstrom": 1.378}
{"bond": "C11-B12", "length_angstrom": 1.575}
{"bond": "B12-O13", "length_angstrom": 1.359}
{"bond": "B12-O14", "length_angstrom": 1.365}
{"bond": "C11:C15", "length_angstrom": 1.426}
{"bond": "C15-S16", "length_angstrom": 1.781}
{"bond": "S16-C17", "length_angstrom": 1.780}
{"bond": "C17-C18", "length_angstrom": 1.502}
{"bond": "C18-C19", "length_angstrom": 1.501}
{"bond": "C19-C20", "length_angstrom": 1.487}
{"bond": "C20-F21", "length_angstrom": 1.363}
{"bond": "C20-F22", "length_angstrom": 1.363}
{"bond": "C15:C23", "length_angstrom": 1.374}
{"bond": "C23:C24", "length_angstrom": 1.417}
{"bond": "C24:C5", "length_angstrom": 1.426}
{"bond": "C24:C9", "length_angstrom": 1.413}
{"bond": "C19-C17", "length_angstrom": 1.509}

{"angle": "C1-O2-C3", "value_degrees": 114.2}
{"angle": "O2-C3-O4", "value_degrees": 122.8}
{"angle": "O2-C3-C5", "value_degrees": 111.9}
{"angle": "O4-C3-C5", "value_degrees": 125.3}
{"angle": "C3-C5-C6", "value_degrees": 119.4}
{"angle": "C3-C5-C24", "value_degrees": 121.9}
{"angle": "C6-C5-C24", "value_degrees": 118.8}
{"angle": "C5-C6-N7", "value_degrees": 124.7}
{"angle": "C6-N7-C8", "value_degrees": 116.8}
{"angle": "N7-C8-C9", "value_degrees": 124.4}
{"angle": "C8-C9-C10", "value_degrees": 121.2}
{"angle": "C8-C9-C24", "value_degrees": 118.7}
{"angle": "C10-C9-C24", "value_degrees": 120.1}
{"angle": "C9-C10-C11", "value_degrees": 121.7}